**Proton affinities, calculated (isolated molecules, 298.15 K, ±0.5 kcal/mol)**

C=C(C)C1C=CCCC1N(C)C:

ion formed	atom	proton affinity (kcal/mol)
C=C(C)C1C=CCCC1[NH+](C)C	N	238.2

O=Cc1cc2ccc(S)cc2o1:

ion formed	atom	proton affinity (kcal/mol)
[OH+]=Cc1cc2ccc(S)cc2o1	O	209.6
O=Cc1cc2ccc([SH2+])cc2o1	S	186.1

COC1CCCC2(C(C)(C)C)NCCC12:

ion formed	atom	proton affinity (kcal/mol)
COC1CCCC2(C(C)(C)C)[NH2+]CCC12	N	238.6
C[OH+]C1CCCC2(C(C)(C)C)NCCC12	O	202.4

C=CC(C=O)C(C)=O:

ion formed	atom	proton affinity (kcal/mol)
C=CC(C=O)C(C)=[OH+]	O	203.7

N#CCN=CCCN:

ion formed	atom	proton affinity (kcal/mol)
N#CCN=CCC[NH3+]	N	225.4
N#CC[NH+]=CCCN	N	222.1
[NH+]#CCN=CCCN	N	192.1

NC(=O)c1ccc(-c2ccc([N+](=O)[O-])cc2)cc1:

ion formed	atom	proton affinity (kcal/mol)
NC(=[OH+])c1ccc(-c2ccc([N+](=O)[O-])cc2)cc1	O	210.5

O=C(CB(O)O)CC(O)c1ccc([N+](=O)[O-])cc1:

ion formed	atom	proton affinity (kcal/mol)
O=[N+]([O-])c1ccc(C(O)CC(=[OH+])CB(O)O)cc1	O	206.0
O=C(CB(O)O)CC([OH2+])c1ccc([N+](=O)[O-])cc1	O	195.8

CC(C)c1ccnc(N)c1:

ion formed	atom	proton affinity (kcal/mol)
CC(C)c1cc[nH+]c(N)c1	N	231.5
CC(C)c1ccnc([NH3+])c1	N	211.6